Vibrations, calculated (gas phase, harmonic)

**NC[C@H]1COC(=O)[C@@H]1B(O)O, C5H10BNO4**

Harmonic vibrations (cm^-1): 67, 86, 144, 199, 209, 213, 244, 291, 354, 371, 412, 465, 558, 578, 605, 662, 715, 754, 827, 884, 920, 927, 955, 982, 1026, 1058, 1089, 1109, 1116, 1144, 1161, 1181, 1214, 1231, 1253, 1287, 1318, 1361, 1374, 1387, 1415, 1437, 1490, 1514, 1527, 1661, 1817, 2991, 3000, 3027, 3040, 3077, 3133, 3500, 3515, 3588, 3728
Zero-point energy: 450 kJ/mol
Entropy at 298.15 K (vibrations below 60 cm^-1 counted as 60): 415.9 J/(mol K)
Rotational constants (GHz): 1.319, 1.098, 0.623

**O=C(O)C/C=C/[C@H](O)CCO, C7H12O4**

Harmonic vibrations (cm^-1): 27, 30, 49, 70, 96, 171, 208, 230, 280, 321, 336, 415, 430, 461, 500, 517, 542, 593, 616, 732, 819, 849, 895, 921, 954, 966, 1002, 1057, 1093, 1096, 1112, 1128, 1179, 1215, 1234, 1247, 1277, 1304, 1318, 1328, 1353, 1378, 1390, 1396, 1435, 1461, 1471, 1475, 1520, 1721, 1825, 2987, 3004, 3041, 3055, 3094, 3095, 3141, 3147, 3160, 3772, 3796, 3835
Zero-point energy: 503 kJ/mol
Entropy at 298.15 K (vibrations below 60 cm^-1 counted as 60): 464.3 J/(mol K)
Rotational constants (GHz): 3.309, 0.342, 0.334

**O=C(O)C/C=C\[C@H](O)CCO, C7H12O4**

Harmonic vibrations (cm^-1): 44, 67, 98, 130, 156, 159, 188, 240, 251, 314, 350, 408, 438, 495, 512, 555, 582, 605, 635, 742, 772, 810, 912, 922, 954, 972, 1009, 1031, 1081, 1096, 1108, 1111, 1174, 1206, 1245, 1255, 1277, 1292, 1316, 1347, 1360, 1388, 1390, 1403, 1454, 1464, 1480, 1486, 1526, 1717, 1796, 3019, 3026, 3060, 3064, 3066, 3085, 3152, 3160, 3177, 3756, 3765, 3837
Zero-point energy: 505 kJ/mol
Entropy at 298.15 K (vibrations below 60 cm^-1 counted as 60): 448.5 J/(mol K)
Rotational constants (GHz): 1.661, 0.719, 0.553

**O=[N+]([O-])/C=N/O, CH2N2O3**

Harmonic vibrations (cm^-1): 83, 228, 251, 426, 475, 527, 725, 784, 904, 1015, 1048, 1249, 1380, 1435, 1609, 1688, 3226, 3826
Zero-point energy: 125 kJ/mol
Entropy at 298.15 K (vibrations below 60 cm^-1 counted as 60): 319.2 J/(mol K)
Rotational constants (GHz): 11.505, 2.199, 1.846

**NCc1ccncc1C(N)=O, C7H9N3O**

Harmonic vibrations (cm^-1): 67, 116, 138, 202, 233, 282, 308, 352, 377, 420, 483, 515, 542, 611, 644, 708, 748, 785, 813, 838, 855, 891, 968, 1004, 1013, 1052, 1077, 1143, 1152, 1169, 1198, 1250, 1261, 1296, 1338, 1389, 1429, 1447, 1524, 1527, 1605, 1637, 1650, 1662, 1744, 3027, 3098, 3172, 3188, 3199, 3436, 3497, 3584, 3682
Zero-point energy: 427 kJ/mol
Entropy at 298.15 K (vibrations below 60 cm^-1 counted as 60): 402.6 J/(mol K)
Rotational constants (GHz): 1.439, 1.143, 0.677